# Tautomers (computed, gas phase, 298.15 K, machine-learned potential, ±0.4 kcal/mol)

tautomer A	tautomer B	ΔH (A to B) (kcal/mol)	ΔG (A to B) (kcal/mol)	B at equilibrium (%)
CC1NC1CC(=O)O	CC1NC1C=C(O)O	17.6	17.6	<1
CCC1NC1C(N)=O	CCC1NC1=C(N)O	39.4	39.2	<1
CCC1NC1C(N)=O	CCC1NC1C(=N)O	12.8	14.1	<1
COCC1NC1C(C)=O	COCC1NC1=C(C)O	22.9	22.8	<1
COCC1NC1C(C)=O	C=C(O)C1NC1COC	9.4	10.0	<1
COCC1NC1[N+](=O)[O-]	COCC1NC1=[N+]([O-])O	31.0	30.3	<1